Computed bond dissociation enthalpies (gas phase, 298.15 K, ±2 kJ/mol)

NCc1cc(Cl)cc(C(N)=O)n1

bond: radicals formed; bond dissociation enthalpy (kJ/mol)
C-H: NCc1cc(Cl)[c]c(C(N)=O)n1 + hydrogen atom ([H]); 492.3
N-H: [NH]C(=O)c1cc(Cl)cc(CN)n1 + hydrogen atom ([H]); 486.5
C-H: NCc1[c]c(Cl)cc(C(N)=O)n1 + hydrogen atom ([H]); 484.0
C-N: NCc1cc(Cl)cc([C]=O)n1 + amino radical ([NH2]); 439.1
N-H: [NH]Cc1cc(Cl)cc(C(N)=O)n1 + hydrogen atom ([H]); 417.7
C-C: NCc1cc(Cl)c[c]n1 + N[C]=O; 416.8
C-Cl: NCc1c[c]cc(C(N)=O)n1 + chlorine atom ([Cl]); 401.7
C-C: [CH2]N + NC(=O)c1cc(Cl)c[c]n1; 392.1
C-H: N[CH]c1cc(Cl)cc(C(N)=O)n1 + hydrogen atom ([H]); 323.9
C-N: amino radical ([NH2]) + [CH2]c1cc(Cl)cc(C(N)=O)n1; 315.1

NCc1cc(Cl)cc(N)n1

C-H: NCc1[c]c(Cl)cc(N)n1 + hydrogen atom ([H]); 484.7
C-H: NCc1cc(Cl)[c]c(N)n1 + hydrogen atom ([H]); 478.6
C-N: NCc1cc(Cl)c[c]n1 + amino radical ([NH2]); 438.5
N-H: [NH]Cc1cc(Cl)cc(N)n1 + hydrogen atom ([H]); 416.1
C-Cl: NCc1c[c]cc(N)n1 + chlorine atom ([Cl]); 400.3
N-H: [NH]c1cc(Cl)cc(CN)n1 + hydrogen atom ([H]); 398.1
C-C: [CH2]N + Nc1cc(Cl)c[c]n1; 386.0
C-H: N[CH]c1cc(Cl)cc(N)n1 + hydrogen atom ([H]); 318.2
C-N: amino radical ([NH2]) + [CH2]c1cc(Cl)cc(N)n1; 310.4

NCc1cc(F)cc(Cc2ccccc2)n1

C-F: NCc1c[c]cc(Cc2ccccc2)n1 + fluorine atom ([F]); 528.1
C-H: NCc1cc(F)[c]c(Cc2ccccc2)n1 + hydrogen atom ([H]); 484.2
C-H: NCc1[c]c(F)cc(Cc2ccccc2)n1 + hydrogen atom ([H]); 484.0
C-H: NCc1cc(F)cc(Cc2cc[c]cc2)n1 + hydrogen atom ([H]); 472.5
C-H: NCc1cc(F)cc(Cc2c[c]ccc2)n1 + hydrogen atom ([H]); 470.8
C-H: NCc1cc(F)cc(Cc2[c]cccc2)n1 + hydrogen atom ([H]); 470.7
N-H: [NH]Cc1cc(F)cc(Cc2ccccc2)n1 + hydrogen atom ([H]); 419.3
C-C: [CH2]N + Fc1c[c]nc(Cc2ccccc2)c1; 388.7
C-C: [CH2]c1cc(F)cc(CN)n1 + phenyl radical ([c]1ccccc1); 386.2
C-C: NCc1cc(F)c[c]n1 + benzyl radical ([CH2]c1ccccc1); 366.8
C-H: NCc1cc(F)cc([CH]c2ccccc2)n1 + hydrogen atom ([H]); 344.3
C-H: N[CH]c1cc(F)cc(Cc2ccccc2)n1 + hydrogen atom ([H]); 320.8
C-N: amino radical ([NH2]) + [CH2]c1cc(F)cc(Cc2ccccc2)n1; 314.3

NCc1cc(F)nc(F)c1

C-F: NCc1c[c]nc(F)c1 + fluorine atom ([F]); 531.0
C-H: NCc1[c]c(F)nc(F)c1 + hydrogen atom ([H]); 490.4
N-H: [NH]Cc1cc(F)nc(F)c1 + hydrogen atom ([H]); 419.5
C-C: [CH2]N + Fc1c[c]cc(F)n1; 407.4
C-H: N[CH]c1cc(F)nc(F)c1 + hydrogen atom ([H]); 331.3
C-N: amino radical ([NH2]) + [CH2]c1cc(F)nc(F)c1; 314.2